Computed enthalpies of isomers (isolated molecules, 298.15 K, ±1.3 kJ/mol)

C10H11BN6O4S

{"isomer": "CC(=O)Nc1nsc(/C(=C\\c2nccn2B(O)O)C(N)=O)n1", "delta_h_relative_to_the_lowest_isomer_listed_kj_per_mol": 25.2}
{"isomer": "CC(=O)Nc1nsc(/C(=C/c2nccn2B(O)O)C(N)=O)n1", "delta_h_relative_to_the_lowest_isomer_listed_kj_per_mol": 0.0}

C13H15N3O4

{"isomer": "CN(c1cnoc1)[C@@H]1CC[C@@H](C=O)[C@@H](C(=O)O)[C@H]1C#N", "delta_h_relative_to_the_lowest_isomer_listed_kj_per_mol": 9.8}
{"isomer": "CN(c1cnoc1)[C@@H]1CC[C@H](C=O)[C@@H](C(=O)O)[C@H]1C#N", "delta_h_relative_to_the_lowest_isomer_listed_kj_per_mol": 9.0}
{"isomer": "CN(c1cnoc1)[C@@H]1CC[C@@H](C=O)[C@H](C(=O)O)[C@H]1C#N", "delta_h_relative_to_the_lowest_isomer_listed_kj_per_mol": 4.6}
{"isomer": "CN(c1cnoc1)[C@@H]1CC[C@@H](C=O)[C@H](C(=O)O)[C@@H]1C#N", "delta_h_relative_to_the_lowest_isomer_listed_kj_per_mol": 0.0}

C5H11NS

{"isomer": "SCNCC1CC1", "delta_h_relative_to_the_lowest_isomer_listed_kj_per_mol": 75.9}
{"isomer": "NC[C@@H]1CC[C@H]1S", "delta_h_relative_to_the_lowest_isomer_listed_kj_per_mol": 40.1}
{"isomer": "C1CNCCSC1", "delta_h_relative_to_the_lowest_isomer_listed_kj_per_mol": 7.4}
{"isomer": "C1CCSCNC1", "delta_h_relative_to_the_lowest_isomer_listed_kj_per_mol": 0.0}